House of single atoms of C and N, C8N8, computed

Start (Å):
N -3.16 0.01 0.01
C -1.60 -0.13 0.01
N -0.28 -0.09 -0.04
C 1.26 0.03 0.01
N 2.82 0.06 0.06
C 3.04 0.95 -0.02
N 3.05 2.44 -0.04
C 3.08 3.87 -0.04
N 2.05 5.05 0.08
C 1.21 6.09 -0.03
N 0.25 7.12 -0.04
C -0.87 6.36 -0.03
N -1.96 5.33 -0.13
C -2.82 4.20 -0.00
N -3.02 2.95 -0.04
C -3.06 1.43 0.11

Relaxed: C8N8
Energy released: 600 kcal/mol, ±2%

Relaxed positions (Å):
N (-2.70, 0.37, 0.04); C (-1.67, -0.47, 0.03); N (-0.42, 0.20, 0.01); C (0.72, 0.46, 0.00); N (1.99, 0.64, -0.01); C (2.46, 1.85, -0.03); N (2.98, 2.89, -0.04); C (3.49, 4.17, -0.06); N (2.41, 4.96, -0.05); C (1.38, 5.53, -0.05); N (0.26, 6.16, -0.03); C (-0.82, 5.47, -0.01); N (-1.80, 4.82, 0.00); C (-2.97, 4.16, 0.02); N (-2.69, 2.83, 0.02); C (-2.63, 1.65, 0.03)

Heated to 2200 K, 1.5 ps at each temperature: 4 C2N2

House of single atoms of Cl, Na and O, Na5Cl5O6

Start (Å):
O (-5.08, 0.01, 0.01); Na (-2.69, -0.06, -0.04); Cl (-0.28, -0.13, -0.04); O (2.16, 0.08, 0.08); Na (4.40, 0.03, 0.03); Cl (5.14, 1.72, 0.03); O (4.95, 4.12, 0.03); Na (5.09, 6.47, -0.02); Cl (3.64, 8.29, -0.01); O (1.97, 9.99, -0.00); Na (0.20, 11.66, 0.01); Cl (-1.46, 10.49, 0.02); O (-3.27, 8.76, -0.10); Na (-4.86, 7.13, 0.02); Cl (-5.06, 4.74, 0.04); O (-5.23, 2.38, 0.01)

Relaxed: Na5Cl5O6
Energy released: 1698 kJ/mol, ±2%

Relaxed positions (Å):
O (-3.57, 0.23, -0.35); Na (-1.79, 2.13, -0.59); Cl (0.61, 1.25, -1.09); O (0.01, 2.32, 0.97); Na (2.36, 2.35, 0.51); Cl (4.93, 3.75, 0.41); O (3.44, 4.13, 1.13); Na (3.58, 6.28, 0.82); Cl (3.00, 9.15, 0.99); O (2.31, 7.89, 0.10); Na (0.33, 8.69, -0.27); Cl (-2.48, 8.88, 0.36); O (-1.67, 8.00, -0.83); Na (-3.09, 6.35, -0.85); Cl (-3.56, 3.89, -0.88); O (-4.77, 0.40, -0.36)

Heated to 2200 K, 1.5 ps at each temperature: Na5Cl5O3, O2 and O

Spider of single atoms of Si, Si39

Start (Å):
Si 2.52 -0.01 -0.08
Si 1.42 1.89 -0.02
Si -0.53 2.12 -0.05
Si -1.93 0.81 -0.02
Si -1.93 -0.99 -0.03
Si -0.58 -2.12 -0.08
Si 1.45 -1.96 -0.02
Si 4.08 1.65 0.96
Si 5.91 2.53 1.85
Si 7.26 3.01 0.06
Si 8.63 3.59 -1.68
Si 1.57 4.08 1.17
Si 2.29 5.84 1.90
Si 2.87 7.34 0.16
Si 3.52 8.65 -1.57
Si -1.75 4.11 1.11
Si -2.53 5.94 1.89
Si -2.92 7.36 0.15
Si -3.64 8.63 -1.65
Si -4.22 1.68 0.99
Si -5.83 2.39 1.82
Si -7.23 2.94 0.19
Si -8.61 3.52 -1.60
Si -4.06 -1.71 1.09
Si -5.80 -2.53 1.82
Si -7.34 -3.19 0.17
Si -8.55 -3.65 -1.62
Si -1.69 -4.13 1.12
Si -2.39 -5.90 1.70
Si -2.91 -7.29 0.21
Si -3.56 -8.69 -1.49
Si 1.68 -4.18 1.05
Si 2.43 -5.89 1.85
Si 3.08 -7.32 0.07
Si 3.83 -8.66 -1.51
Si 4.14 -1.66 1.07
Si 5.95 -2.40 1.88
Si 7.20 -2.97 0.10
Si 8.61 -3.52 -1.53

Relaxed: Si39
Energy released: 4990 kJ/mol, ±2%

Relaxed positions (Å):
Si 2.01 -0.60 -1.02
Si 0.65 1.07 -0.22
Si -1.76 3.70 -1.80
Si -1.40 1.43 -1.28
Si -1.87 -0.71 -2.19
Si 0.15 -1.96 -1.75
Si 2.48 -2.07 0.78
Si 0.14 0.37 1.96
Si 2.19 1.21 3.03
Si 3.27 0.59 1.00
Si 4.38 0.16 -1.00
Si 1.18 3.22 0.54
Si 2.62 5.08 0.09
Si 0.78 4.63 -1.38
Si -0.51 5.01 -3.39
Si -0.90 4.30 0.35
Si 0.47 6.30 0.40
Si 0.02 6.96 -1.85
Si -0.81 7.31 -3.85
Si -2.15 1.03 0.93
Si -1.60 1.60 3.17
Si -3.85 1.35 2.72
Si -4.30 -0.01 0.74
Si -2.22 -1.23 0.13
Si -2.40 -3.03 1.59
Si -4.54 -2.33 0.85
Si -4.24 -1.18 -1.37
Si -0.04 -3.47 0.03
Si -1.75 -5.18 0.78
Si -0.49 -5.72 -1.15
Si 0.99 -4.11 -2.41
Si -0.41 -3.59 2.63
Si -0.48 -5.96 2.75
Si 0.84 -5.72 0.82
Si 2.25 -4.22 -0.27
Si 1.03 -1.70 2.68
Si 2.21 -0.79 4.60
Si 3.66 -0.98 2.84
Si 4.85 -1.46 0.93

Star of single atoms of Na, Na20

Start (Å):
Na (-0.73, 6.45, -0.02); Na (-1.69, 3.98, -0.03); Na (-2.30, 1.59, 0.05); Na (-3.24, -0.90, -0.08); Na (-4.12, -3.34, 0.02); Na (-4.69, -5.88, 0.05); Na (-2.40, -5.14, 0.00); Na (-0.30, -3.60, 0.04); Na (1.78, -2.08, -0.07); Na (3.82, -0.67, 0.10); Na (6.05, 1.03, 0.01); Na (8.24, 2.49, -0.03); Na (3.83, 2.76, -0.17); Na (1.40, 2.69, 0.00); Na (-3.94, 2.78, 0.03); Na (-6.56, 2.56, -0.04); Na (-5.93, 0.99, -0.04); Na (2.36, -5.31, -0.04); Na (4.42, -6.68, 0.01); Na (4.01, -3.31, -0.01)

Relaxed: Na20
Energy released: 1418 kJ/mol, ±2%

Heated to 2200 K, 1.5 ps at each temperature: Na13, 3 Na2 and Na

Tree of single atoms of H, O and Si, Si4H4O4

Start (Å):
Si 0.02 -0.08 0.02
O 0.05 1.42 -0.01
H 0.04 2.75 -0.02
Si 0.12 4.16 -0.02
O 0.02 5.51 -0.01
H -0.00 6.96 0.05
Si -2.96 3.04 -0.00
O -1.46 2.42 0.17
H 1.46 2.56 0.04
Si 2.98 2.96 -0.14
O -2.00 5.43 -0.01
H 2.05 5.46 -0.06

Relaxed: Si4H4O4
Energy released: 554 kcal/mol, ±2%

Wheel of single atoms of H and Li, H5Li21

Start (Å):
Li 3.91 1.49 -0.00
Li 3.23 2.62 0.02
Li 2.22 3.66 0.01
Li 0.74 4.23 0.06
Li -0.78 4.17 -0.09
Li -2.18 3.79 -0.03
Li -3.22 2.76 0.07
Li -4.05 1.51 0.06
Li -4.30 0.07 -0.06
Li -3.90 -1.47 -0.07
Li -3.28 -2.75 -0.01
Li -2.12 -3.72 0.07
Li -0.73 -4.05 0.00
Li 0.79 -4.13 -0.10
Li 2.05 -3.80 -0.01
Li 3.20 -2.68 -0.14
Li 3.96 -1.48 -0.10
H -3.00 -0.06 0.05
H -1.45 -0.06 -0.02
H -0.06 -0.05 -0.01
H 1.46 -0.07 0.02
H 2.84 0.13 -0.09
Li 0.03 -2.89 -0.14
Li 0.01 -1.41 0.03
Li -0.09 1.43 0.02
Li -0.13 2.94 -0.02

Relaxed: H3Li21 and H2
Energy released: 1411 kcal/mol, ±2%

Heated to 2200 K, 1.5 ps at each temperature: HLi14, HLi2, Li2, HLi, H2 (hydrogen) and 2 Li